**Acidities, calculated (isolated molecules, 298.15 K, ±0.5 kcal/mol)**

**FC1CCCC(S)N1**

ion formed,atom,deprotonation enthalpy (kcal/mol)
FC1CCCC([S-])N1,S,348.0

**N#CC1CCCC(C(=O)O)N1**

ion formed,atom,deprotonation enthalpy (kcal/mol)
N#CC1CCCC(C(=O)[O-])N1,O,332.0
N#CC1CCCC(C(=O)O)[N-]1,N,351.2
N#CC1CCC[C-](C(=O)O)N1,C,358.2
N#C[C-]1CCCC(C(=O)O)N1,C,362.5

**N#CC1CCCC(C=O)N1**

ion formed,atom,deprotonation enthalpy (kcal/mol)
N#CC1CCC[C-](C=O)N1,C,351.7
N#CC1CCCC(C=O)[N-]1,N,364.5
N#C[C-]1CCCC(C=O)N1,C,366.2

**N#CC1CCCC(CO)N1**

ion formed,atom,deprotonation enthalpy (kcal/mol)
N#CC1CCCC(C[O-])N1,O,364.5
N#CC1CCCC(CO)[N-]1,N,364.9
N#C[C-]1CCCC(CO)N1,C,371.9

**N#CC1CCCC(Cc2ccccc2)N1**

ion formed,atom,deprotonation enthalpy (kcal/mol)
N#CC1CCCC(Cc2ccccc2)[N-]1,N,370.6
N#C[C-]1CCCC(Cc2ccccc2)N1,C,375.2

**N#CC1CCCC(F)N1**

ion formed,atom,deprotonation enthalpy (kcal/mol)
N#C[C-]1CCCC(F)N1,C,367.3